Computed conformers (isolated molecules, atoms numbered as in the SMILES, hydrogens last, from a machine-learned potential, ±0.1 kcal/mol):

NNc1ccccc1SC1CN(C(F)(F)F)C1

conformer,shape,relative energy (kcal/mol)
1,H18-N1-N2-C3 -83°; N1-N2-C3-C4 24°; C7-C8-S9-C10 94°; C8-S9-C10-C11 48°; C11-N12-C13-F14 -174°,0.00
2,H18-N1-N2-C3 34°; N1-N2-C3-C4 24°; C7-C8-S9-C10 106°; C8-S9-C10-C11 -74°; C11-N12-C13-F14 65°,1.04
3,H18-N1-N2-C3 35°; N1-N2-C3-C4 23°; C7-C8-S9-C10 108°; C8-S9-C10-C11 -161°; C11-N12-C13-F14 -55°,1.32
4,H18-N1-N2-C3 92°; N1-N2-C3-C4 22°; C7-C8-S9-C10 107°; C8-S9-C10-C11 -173°; C11-N12-C13-F14 64°,1.79
5,H18-N1-N2-C3 34°; N1-N2-C3-C4 27°; C7-C8-S9-C10 -76°; C8-S9-C10-C11 -70°; C11-N12-C13-F14 -174°,2.63

NNc1cccnc1C(=O)O

conformer,shape,relative energy (kcal/mol)
1,H12-N1-N2-C3 136°; N1-N2-C3-C4 -16°; N7-C8-C9-O10 178°; C8-C9-O11-H18 0°; hydrogen bond N2-H···O10 1.92 Å; hydrogen bond O11-H···N7 1.93 Å,0.00
2,H12-N1-N2-C3 137°; N1-N2-C3-C4 -17°; N7-C8-C9-O10 176°; C8-C9-O11-H18 180°; hydrogen bond N2-H···O10 1.89 Å,5.58
3,H12-N1-N2-C3 46°; N1-N2-C3-C4 14°; N7-C8-C9-O10 -177°; C8-C9-O11-H18 -180°; hydrogen bond N2-H···O10 1.92 Å,6.41
4,H12-N1-N2-C3 -80°; N1-N2-C3-C4 -136°; N7-C8-C9-O10 -170°; C8-C9-O11-H18 -2°; hydrogen bond N1-H···O10 1.96 Å; hydrogen bond O11-H···N7 1.88 Å,7.15

NNc1cccnc1C(N)=O

conformer,shape,relative energy (kcal/mol)
1,H12-N1-N2-C3 105°; N1-N2-C3-C4 18°; N7-C8-C9-N10 3°; C8-C9-N10-H18 -178°; hydrogen bond N2-H···O11 1.87 Å,0.00
2,H12-N1-N2-C3 45°; N1-N2-C3-C4 16°; N7-C8-C9-N10 3°; C8-C9-N10-H18 -2°; hydrogen bond N2-H···O11 1.89 Å,1.08
3,H12-N1-N2-C3 35°; N1-N2-C3-C4 -138°; N7-C8-C9-N10 16°; C8-C9-N10-H18 -168°; hydrogen bond N1-H···O11 1.94 Å,7.00

NNc1ccco1

conformer,shape,relative energy (kcal/mol)
1,H8-N1-N2-C3 85°; N1-N2-C3-C4 -20°,0.00
2,H8-N1-N2-C3 30°; N1-N2-C3-C4 -125°,0.77
3,H8-N1-N2-C3 -152°; N1-N2-C3-C4 18°,1.54